**Computed bond lengths and angles of C=C[C@]1(P(C)C)CC[C@H](N(N)P(C)C)O1 (isolated molecules, atoms numbered as in the SMILES, hydrogens last)**

| bond | length (Å) |
| --- | --- |
| C1=C2 | 1.333 |
| C2-C3 | 1.501 |
| C3-P4 | 1.878 |
| P4-C5 | 1.834 |
| P4-C6 | 1.837 |
| C3-C7 | 1.543 |
| C7-C8 | 1.522 |
| C8-C9 | 1.518 |
| C9-N10 | 1.430 |
| N10-N11 | 1.425 |
| N10-P12 | 1.728 |
| P12-C13 | 1.824 |
| P12-C14 | 1.834 |
| C9-O15 | 1.449 |
| O15-C3 | 1.430 |

| angle | value (degrees) |
| --- | --- |
| C1-C2-C3 | 124.9 |
| C2-C3-P4 | 107.8 |
| C2-C3-C7 | 111.3 |
| C2-C3-O15 | 110.1 |
| P4-C3-C7 | 110.3 |
| P4-C3-O15 | 111.6 |
| C7-C3-O15 | 105.7 |
| C3-P4-C5 | 99.3 |
| C3-P4-C6 | 99.3 |
| C5-P4-C6 | 98.3 |
| C3-C7-C8 | 102.5 |
| C7-C8-C9 | 101.9 |
| C8-C9-N10 | 116.5 |
| C8-C9-O15 | 104.3 |